**Effects of one substituent (calculated, gas phase, 298.15 K, ±0.4 kcal/mol)**

Bond dissociation enthalpy

{"substituent": "chloromethyl", "molecule": "O=[N+]([O-])PCCCl", "product": "O=[N+]([O-])[P]CCCl + [H]", "bond_dissociation_enthalpy_kcal_per_mol": 81.4}
{"substituent": "2-thienyl", "molecule": "O=[N+]([O-])PCc1cccs1", "product": "O=[N+]([O-])[P]Cc1cccs1 + [H]", "bond_dissociation_enthalpy_kcal_per_mol": 81.0}
{"substituent": "H", "molecule": "CP[N+](=O)[O-]", "product": "C[P][N+](=O)[O-] + [H]", "bond_dissociation_enthalpy_kcal_per_mol": 80.3}
{"substituent": "isopropyl", "molecule": "CC(C)CP[N+](=O)[O-]", "product": "CC(C)C[P][N+](=O)[O-] + [H]", "bond_dissociation_enthalpy_kcal_per_mol": 80.5}
{"substituent": "carboxy", "molecule": "O=C(O)CP[N+](=O)[O-]", "product": "O=C(O)C[P][N+](=O)[O-] + [H]", "bond_dissociation_enthalpy_kcal_per_mol": 81.6}
{"substituent": "benzyl", "molecule": "O=[N+]([O-])PCCc1ccccc1", "product": "O=[N+]([O-])[P]CCc1ccccc1 + [H]", "bond_dissociation_enthalpy_kcal_per_mol": 81.4}
{"substituent": "isopropenyl", "molecule": "C=C(C)CP[N+](=O)[O-]", "product": "C=C(C)C[P][N+](=O)[O-] + [H]", "bond_dissociation_enthalpy_kcal_per_mol": 80.8}
{"substituent": "cyano", "molecule": "N#CCP[N+](=O)[O-]", "product": "N#CC[P][N+](=O)[O-] + [H]", "bond_dissociation_enthalpy_kcal_per_mol": 80.9}

{"substituent": "phenyl", "molecule": "COC(C)(Cc1ccccc1)OC", "product": "C[O] + CO[C](C)Cc1ccccc1", "bond_dissociation_enthalpy_kcal_per_mol": 89.5}
{"substituent": "vinyl", "molecule": "C=CCC(C)(OC)OC", "product": "C=CC[C](C)OC + C[O]", "bond_dissociation_enthalpy_kcal_per_mol": 90.1}
{"substituent": "ethynyl", "molecule": "C#CCC(C)(OC)OC", "product": "C#CC[C](C)OC + C[O]", "bond_dissociation_enthalpy_kcal_per_mol": 90.5}
{"substituent": "methoxycarbonyl", "molecule": "COC(=O)CC(C)(OC)OC", "product": "CO[C](C)CC(=O)OC + C[O]", "bond_dissociation_enthalpy_kcal_per_mol": 88.9}
{"substituent": "H", "molecule": "COC(C)(C)OC", "product": "C[O] + CO[C](C)C", "bond_dissociation_enthalpy_kcal_per_mol": 89.9}
{"substituent": "allyl", "molecule": "C=CCCC(C)(OC)OC", "product": "C=CCC[C](C)OC + C[O]", "bond_dissociation_enthalpy_kcal_per_mol": 89.7}
{"substituent": "hydroxy", "molecule": "COC(C)(CO)OC", "product": "C[O] + CO[C](C)CO", "bond_dissociation_enthalpy_kcal_per_mol": 90.0}

Proton affinity

{"substituent": "H", "molecule": "CC(C)CC(C)O", "product": "CC(C)CC(C)[OH2+]", "proton_affinity_kcal_per_mol": 194.4}
{"substituent": "formyl", "molecule": "CC(C)CC(O)CC=O", "product": "CC(C)CC([OH2+])CC=O", "proton_affinity_kcal_per_mol": 202.4}
{"substituent": "nitro", "molecule": "CC(C)CC(O)C[N+](=O)[O-]", "product": "CC(C)CC([OH2+])C[N+](=O)[O-]", "proton_affinity_kcal_per_mol": 193.4}
{"substituent": "cyclopropyl", "molecule": "CC(C)CC(O)CC1CC1", "product": "CC(C)CC([OH2+])CC1CC1", "proton_affinity_kcal_per_mol": 200.5}
{"substituent": "hydroxymethyl", "molecule": "CC(C)CC(O)CCO", "product": "CC(C)CC([OH2+])CCO", "proton_affinity_kcal_per_mol": 209.2}
{"substituent": "tert-butyl", "molecule": "CC(C)CC(O)CC(C)(C)C", "product": "CC(C)CC([OH2+])CC(C)(C)C", "proton_affinity_kcal_per_mol": 199.6}
{"substituent": "fluoro", "molecule": "CC(C)CC(O)CF", "product": "CC(C)CC([OH2+])CF", "proton_affinity_kcal_per_mol": 189.2}
{"substituent": "trifluoromethyl", "molecule": "CC(C)CC(O)CC(F)(F)F", "product": "CC(C)CC([OH2+])CC(F)(F)F", "proton_affinity_kcal_per_mol": 190.5}
{"substituent": "phenyl", "molecule": "CC(C)CC(O)Cc1ccccc1", "product": "CC(C)CC([OH2+])Cc1ccccc1", "proton_affinity_kcal_per_mol": 200.6}
{"substituent": "bromo", "molecule": "CC(C)CC(O)CBr", "product": "CC(C)CC([OH2+])CBr", "proton_affinity_kcal_per_mol": 192.4}
{"substituent": "ethyl", "molecule": "CCCC(O)CC(C)C", "product": "CCCC([OH2+])CC(C)C", "proton_affinity_kcal_per_mol": 195.7}
{"substituent": "methyl", "molecule": "CCC(O)CC(C)C", "product": "CCC([OH2+])CC(C)C", "proton_affinity_kcal_per_mol": 195.7}
{"substituent": "isopropyl", "molecule": "CC(C)CC(O)CC(C)C", "product": "CC(C)CC([OH2+])CC(C)C", "proton_affinity_kcal_per_mol": 196.8}
{"substituent": "cyano", "molecule": "CC(C)CC(O)CC#N", "product": "CC(C)CC([OH2+])CC#N", "proton_affinity_kcal_per_mol": 185.6}
{"substituent": "methylthio", "molecule": "CSCC(O)CC(C)C", "product": "CSCC([OH2+])CC(C)C", "proton_affinity_kcal_per_mol": 199.9}
{"substituent": "hydroxy", "molecule": "CC(C)CC(O)CO", "product": "CC(C)CC([OH2+])CO", "proton_affinity_kcal_per_mol": 198.7}
{"substituent": "benzyl", "molecule": "CC(C)CC(O)CCc1ccccc1", "product": "CC(C)CC([OH2+])CCc1ccccc1", "proton_affinity_kcal_per_mol": 206.0}
{"substituent": "ethynyl", "molecule": "C#CCC(O)CC(C)C", "product": "C#CCC([OH2+])CC(C)C", "proton_affinity_kcal_per_mol": 194.7}
{"substituent": "chloro", "molecule": "CC(C)CC(O)CCl", "product": "CC(C)CC([OH2+])CCl", "proton_affinity_kcal_per_mol": 190.5}
{"substituent": "mercapto", "molecule": "CC(C)CC(O)CS", "product": "CC(C)CC([OH2+])CS", "proton_affinity_kcal_per_mol": 196.0}
{"substituent": "vinyl", "molecule": "C=CCC(O)CC(C)C", "product": "C=CCC([OH2+])CC(C)C", "proton_affinity_kcal_per_mol": 197.9}
{"substituent": "methoxy", "molecule": "COCC(O)CC(C)C", "product": "COCC([OH2+])CC(C)C", "proton_affinity_kcal_per_mol": 200.2}